## Reaction enthalpies from bond strengths, computed (isolated molecules, 298.15 K, bond dissociation enthalpies in kJ/mol, ±2 kJ/mol)

[SiH3]C=CCBr + hydrogen ([H][H]) → bromomethane (CBr) + C=C[SiH3]: ΔH -25.7 kJ/mol
  broken: C-C in [SiH3]C=CCBr 410.3, H-H in hydrogen ([H][H]) 435.4
  formed: C-H in bromomethane (CBr) 420.9, C-H in C=C[SiH3] 450.5

CC(=O)CC(C)C(N)=O + hydrogen fluoride (F) → NF + CC(=O)CC(C)C=O: ΔH 321.3 kJ/mol
  broken: N-C in CC(=O)CC(C)C(N)=O 420.2, F-H in hydrogen fluoride (F) 570.3
  formed: N-F in NF 291.8, C-H in CC(=O)CC(C)C=O 377.4

O=CC(Cl)C=CC1CO1 + chlorine (ClCl) → ClC=CC1CO1 + O=CC(Cl)Cl: ΔH -66.9 kJ/mol
  broken: C-C in O=CC(Cl)C=CC1CO1 378.4, Cl-Cl in chlorine (ClCl) 242.0
  formed: C-Cl in ClC=CC1CO1 400.2, C-Cl in O=CC(Cl)Cl 287.1

CP(C)CC(=O)N=[N+]=[N-] + hydrogen fluoride (F) → [N-]=[N+]=NC(=O)CF + CPC: ΔH 97.8 kJ/mol
  broken: C-P in CP(C)CC(=O)N=[N+]=[N-] 293.0, F-H in hydrogen fluoride (F) 570.3
  formed: C-F in [N-]=[N+]=NC(=O)CF 430.2, P-H in CPC 335.3

CC(=O)OC(Br)Cc1ccc(C(F)(F)F)cc1 + chlorine (ClCl) → hydrogen chloride (Cl) + CC(=O)OC(Br)Cc1ccc(C(F)(F)F)cc1Cl: ΔH -120.9 kJ/mol
  broken: H-C in CC(=O)OC(Br)Cc1ccc(C(F)(F)F)cc1 474.1, Cl-Cl in chlorine (ClCl) 242.0
  formed: H-Cl in hydrogen chloride (Cl) 431.1, C-Cl in CC(=O)OC(Br)Cc1ccc(C(F)(F)F)cc1Cl 405.9

Nc1nc[nH]n1 + water (O) → ONc1nc[nH]n1 + hydrogen ([H][H]): ΔH 244.6 kJ/mol
  broken: N-H in Nc1nc[nH]n1 399.9, O-H in water (O) 496.4
  formed: N-O in ONc1nc[nH]n1 216.3, H-H in hydrogen ([H][H]) 435.4